Electron affinities of radicals (computed, gas phase, 298.15 K, machine-learned potential, ±0.02 eV)

| radical | anion | electron affinity (eV) |
| --- | --- | --- |
| [CH2]C(=O)Nc1csc(N)n1 | [CH2-]C(=O)Nc1csc(N)n1 | 1.827 |
| CC(=O)Nc1csc([NH])n1 | CC(=O)Nc1csc([NH-])n1 | 2.193 |
| CC(=O)[N]c1csc(N)n1 | CC(=O)[N-]c1csc(N)n1 | 2.517 |